## Enthalpies of isomers, calculated (gas phase, 298.15 K)

### C18H27N (±3 kJ/mol)

| isomer | relative enthalpy (kJ/mol) |
| --- | --- |
| c1ccc(NC[C@H]2CCC[C@H]3CCCCC[C@H]32)cc1 | 0.0 |
| CC(C)c1ccc(N(C)[C@@]23CCC[C@@H]2CCC3)cc1 | 29.6 |

### C6H13NO3 (±0.8 kJ/mol)

| isomer | relative enthalpy (kJ/mol) |
| --- | --- |
| CN(C)C[C@H](O)[C@H](O)C=O | 0.0 |
| CN(C)C[C@H](O)[C@@H](O)C=O | 3.4 |

### C10H11ClO2S (±1 kJ/mol)

| isomer | relative enthalpy (kJ/mol) |
| --- | --- |
| CS(=O)(=O)[C@H]1C[C@@H]1c1ccc(Cl)cc1 | 0.0 |
| CS(=O)(=O)[C@H]1C[C@H]1c1ccc(Cl)cc1 | 6.8 |

### C7H12O (±0.8 kJ/mol)

| isomer | relative enthalpy (kJ/mol) |
| --- | --- |
| C=C[C@H]1C[C@@H]1COC | 0.0 |
| C=C[C@H]1C[C@H]1COC | 0.9 |